Reaction thermochemistry (computed, gas phase, 298.15 K, from a machine-learned potential, ±0.8 kcal/mol)

reaction: type; reaction enthalpy (kcal/mol)
CC(=O)NCC=CC(=O)C[N+](=O)[O-] + water, O ⇌ CC(=O)NCC=CC(O)(O)C[N+](=O)[O-]: hydration of the carbonyl group; -8.4
CC(=O)NCC=CC(=O)C[N+](=O)[O-] + water, O ⇌ CC(=O)NCCC(O)C(=O)C[N+](=O)[O-]: addition of water to the C=C bond; -16.1
CC(=O)NCC=CC(=O)C[N+](=O)[O-] + hydroxylamine, NO ⇌ CC(=O)NCC=CC(C[N+](=O)[O-])=NO + water, O: oxime formation; -13.5
CC(=O)NCC=CC(=O)C[N+](=O)[O-] + hydrogen bromide, Br ⇌ CC(=O)NCCC(Br)C(=O)C[N+](=O)[O-]: addition of hydrogen bromide to the C=C bond; -19.9
CC(=O)NCC=CC(=O)C[N+](=O)[O-] + methylamine, CN ⇌ CN=C(C=CCNC(C)=O)C[N+](=O)[O-] + water, O: imine formation with methylamine; -4.0
CC(=O)NCC=CC(=O)C[N+](=O)[O-] + hydrogen, [H][H] ⇌ CC(=O)NCC=CC(O)C[N+](=O)[O-]: hydrogenation of the C=O bond; -17.8
CC(=O)NCC=CC(=O)C[N+](=O)[O-] + water, O ⇌ acetic acid, CC(=O)O + NCC=CC(=O)C[N+](=O)[O-]: hydrolysis of the C(=O)-N bond; 4.6
CC(=O)NCC=CC(=O)C[N+](=O)[O-] + methane, C ⇌ C=CC(=O)C[N+](=O)[O-] + CCNC(C)=O: exchange of groups with methane; 5.0
O=C(O)CNC(=O)OCC(F)(F)F + methylamine, CN ⇌ CNC(=O)CNC(=O)OCC(F)(F)F + water, O: condensation of the acid with methylamine; -7.4
O=C(O)CNC(=O)OCC(F)(F)F ⇌ CNC(=O)OCC(F)(F)F + carbon dioxide, O=C=O: loss of carbon dioxide; -6.4
O=C(O)CNC(=O)OCC(F)(F)F + chlorine, ClCl ⇌ O=C(O)CNC(=O)OC(Cl)C(F)(F)F + hydrogen chloride, Cl: chlorination of a saturated carbon; -26.2
O=C(O)CNC(=O)OCC(F)(F)F + chlorine, ClCl ⇌ O=C(NC(Cl)C(=O)O)OCC(F)(F)F + hydrogen chloride, Cl: chlorination of a saturated carbon; -25.1
O=C(O)CNC(=O)OCC(F)(F)F + methane, C ⇌ CC(F)(F)F + COC(=O)NCC(=O)O: exchange of groups with methane; -0.9
O=C(O)CNC(=O)OCC(F)(F)F + water, O ⇌ glycine, NCC(=O)O + O=C(O)OCC(F)(F)F: hydrolysis of the C(=O)-N bond; 8.7
O=C(O)CNC(=O)OCC(F)(F)F + water, O ⇌ O=C(O)CNC(=O)O + OCC(F)(F)F: hydrolysis of the C(=O)-O bond; 1.4
O=C(O)CNC(=O)OCC(F)(F)F + methanol, CO ⇌ COC(=O)CNC(=O)OCC(F)(F)F + water, O: esterification with methanol; -5.3
C=CC(OC(C)=O)c1ccc(N)cc1 + methane, C ⇌ ethylene, C=C + CC(=O)OC(C)c1ccc(N)cc1: exchange of groups with methane; 3.8
C=CC(OC(C)=O)c1ccc(N)cc1 + water, O ⇌ CC(=O)OC(c1ccc(N)cc1)C(C)O: addition of water to the C=C bond; -13.6
C=CC(OC(C)=O)c1ccc(N)cc1 + hydrogen, [H][H] ⇌ CCC(OC(C)=O)c1ccc(N)cc1: hydrogenation of the C=C bond; -31.7
C=CC(OC(C)=O)c1ccc(N)cc1 + chlorine, ClCl ⇌ C=CC(OC(C)=O)c1ccc(N)c(Cl)c1 + hydrogen chloride, Cl: chlorination of the aromatic ring; -30.6
C=CC(OC(C)=O)c1ccc(N)cc1 + chlorine, ClCl ⇌ C=CC(OC(C)=O)c1ccc(N)cc1Cl + hydrogen chloride, Cl: chlorination of the aromatic ring; -28.7
C=CC(OC(C)=O)c1ccc(N)cc1 + nitric acid, O[N+](=O)[O-] ⇌ C=CC(OC(C)=O)c1ccc(N)c([N+](=O)[O-])c1 + water, O: nitration of the aromatic ring with nitric acid; -32.4
C=CC(OC(C)=O)c1ccc(N)cc1 + chlorine, ClCl ⇌ C=CC(OC(=O)CCl)c1ccc(N)cc1 + hydrogen chloride, Cl: chlorination of a saturated carbon; -23.2
C=CC(OC(C)=O)c1ccc(N)cc1 + nitric acid, O[N+](=O)[O-] ⇌ C=CC(OC(C)=O)c1ccc(N)cc1[N+](=O)[O-] + water, O: nitration of the aromatic ring with nitric acid; -27.9
OC=COCc1cccs1 + nitric acid, O[N+](=O)[O-] ⇌ O=[N+]([O-])c1csc(COC=CO)c1 + water, O: nitration of the aromatic ring with nitric acid; -28.3
OC=COCc1cccs1 + water, O ⇌ OC(O)COCc1cccs1: addition of water to the C=C bond; -14.6
OC=COCc1cccs1 + chlorine, ClCl ⇌ OC=COCc1sccc1Cl + hydrogen chloride, Cl: chlorination of the aromatic ring; -28.4
OC=COCc1cccs1 + chlorine, ClCl ⇌ OC=COC(Cl)c1cccs1 + hydrogen chloride, Cl: chlorination of a saturated carbon; -30.8
OC=COCc1cccs1 + hydrogen chloride, Cl ⇌ OC(Cl)COCc1cccs1: addition of hydrogen chloride to the C=C bond; -13.4
OC=COCc1cccs1 + hydrogen bromide, Br ⇌ OCC(Br)OCc1cccs1: addition of hydrogen bromide to the C=C bond; -17.8
OC=COCc1cccs1 + 1,3-butadiene, C=CC=C ⇌ OC1CC=CCC1OCc1cccs1: Diels-Alder reaction with 1,3-butadiene; -40.7
OC=COCc1cccs1 + water, O ⇌ OCC(O)OCc1cccs1: addition of water to the C=C bond; -16.1